**Effects of one substituent (calculated, gas phase, 298.15 K, ±2 kJ/mol)**

Bond dissociation enthalpy:

| substituent | molecule | product | bond dissociation enthalpy (kJ/mol) |
| --- | --- | --- | --- |
| phenyl | C=CN1CCC(c2ccccc2)C1 | C=CN1C[CH]C(c2ccccc2)C1 + [H] | 408.6 |
| aminomethyl | C=CN1CCC(CN)C1 | C=CN1C[CH]C(CN)C1 + [H] | 409.1 |
| formyl | C=CN1CCC(C=O)C1 | C=CN1C[CH]C(C=O)C1 + [H] | 409.4 |
| vinyl | C=CC1CCN(C=C)C1 | C=CC1[CH]CN(C=C)C1 + [H] | 410.0 |
| ethynyl | C#CC1CCN(C=C)C1 | C#CC1[CH]CN(C=C)C1 + [H] | 415.1 |

| substituent | molecule | product | bond dissociation enthalpy (kJ/mol) |
| --- | --- | --- | --- |
| phenyl | C#Cc1cc(-c2ccccc2)n[nH]1 | C#Cc1[c]c(-c2ccccc2)n[nH]1 + [H] | 505.1 |
| hydroxymethyl | C#Cc1cc(CO)n[nH]1 | C#Cc1[c]c(CO)n[nH]1 + [H] | 508.2 |
| acetoxy | C#Cc1cc(OC(C)=O)n[nH]1 | C#Cc1[c]c(OC(C)=O)n[nH]1 + [H] | 509.7 |
| methoxy | C#Cc1cc(OC)n[nH]1 | C#Cc1[c]c(OC)n[nH]1 + [H] | 512.5 |
| acetyl | C#Cc1cc(C(C)=O)n[nH]1 | C#Cc1[c]c(C(C)=O)n[nH]1 + [H] | 513.8 |

Proton affinity:

| substituent | molecule | product | proton affinity (kJ/mol) |
| --- | --- | --- | --- |
| chloro | O=C(NCCO)c1cccc(Cl)c1 | OCCNC(=[OH+])c1cccc(Cl)c1 | 909.5 |
| carboxy | O=C(O)c1cccc(C(=O)NCCO)c1 | O=C(O)c1cccc(C(=[OH+])NCCO)c1 | 931.2 |
| methoxycarbonyl | COC(=O)c1cccc(C(=O)NCCO)c1 | COC(=O)c1cccc(C(=[OH+])NCCO)c1 | 931.7 |
| mercapto | O=C(NCCO)c1cccc(S)c1 | OCCNC(=[OH+])c1cccc(S)c1 | 935.3 |
| dimethylamino | CN(C)c1cccc(C(=O)NCCO)c1 | CN(C)c1cccc(C(=[OH+])NCCO)c1 | 943.6 |